Deprotonation enthalpies of C#CCCOS(C)(=O)=O (calculated, isolated molecules, 298.15 K, from a machine-learned potential, ±0.5 kcal/mol)

ion formed: atom; deprotonation enthalpy (kcal/mol)
C#CCCOS([CH2-])(=O)=O: C; 359.1
[C-]#CCCOS(C)(=O)=O: C; 372.1